# Bond lengths and angles (computed, gas phase, atoms numbered as in the SMILES, hydrogens last)

## C[P@]([C@@H](Cl)CO)N1[C@H](S)S[C@H]2CC[C@H]21

bond: length (Å)
- C1-P2: 1.836
- P2-C3: 1.857
- C3-Cl4: 1.800
- C3-C5: 1.516
- C5-O6: 1.411
- P2-N7: 1.716
- N7-C8: 1.455
- C8-S9: 1.805
- C8-S10: 1.828
- S10-C11: 1.805
- C11-C12: 1.543
- C12-C13: 1.544
- C13-C14: 1.556
- C14-N7: 1.442
- C14-C11: 1.549

angle: value (degrees)
- C1-P2-C3: 98.4
- C1-P2-N7: 102.8
- C3-P2-N7: 97.9
- P2-C3-Cl4: 107.3
- P2-C3-C5: 112.3
- Cl4-C3-C5: 108.8
- C3-C5-O6: 112.5
- P2-N7-C8: 118.7
- P2-N7-C14: 123.2
- C8-N7-C14: 110.6
- N7-C8-S9: 114.8
- N7-C8-S10: 105.8
- S9-C8-S10: 110.3
- C8-S10-C11: 94.9

## CC(=O)OC=C=CC=O

bond: length (Å)
- C1-C2: 1.495
- C2=O3: 1.198
- C2-O4: 1.368
- O4-C5: 1.381
- C5=C6: 1.306
- C6=C7: 1.313
- C7-C8: 1.478
- C8=O9: 1.208

angle: value (degrees)
- C1-C2-O3: 126.7
- C1-C2-O4: 109.9
- O3-C2-O4: 123.4
- C2-O4-C5: 115.8
- O4-C5-C6: 120.1
- C5-C6-C7: 176.8
- C6-C7-C8: 120.5
- C7-C8-O9: 123.0

## O=C(O)c1nc(S(=O)(=O)C[N+](=O)[O-])nn1C(=O)O

bond: length (Å)
- O1=C2: 1.195
- C2-O3: 1.332
- C2-C4: 1.501
- C4:N5: 1.312
- N5:C6: 1.360
- C6-S7: 1.767
- S7=O8: 1.421
- S7=O9: 1.423
- S7-C10: 1.792
- C10-N11: 1.486
- N11=O12: 1.222
- N11-O13: 1.215
- C6:N14: 1.312
- N14:N15: 1.352
- N15-C16: 1.435
- C16=O17: 1.188
- C16-O18: 1.316
- N15:C4: 1.357

angle: value (degrees)
- O1-C2-O3: 126.5
- O1-C2-C4: 122.6
- O3-C2-C4: 110.8
- C2-C4-N5: 125.4
- C2-C4-N15: 124.6
- N5-C4-N15: 110.0
- C4-N5-C6: 102.3
- N5-C6-S7: 121.7
- N5-C6-N14: 116.1
- S7-C6-N14: 122.2
- C6-S7-O8: 108.1
- C6-S7-O9: 108.1
- C6-S7-C10: 101.6
- O8-S7-O9: 122.8

## c1ccc(O[C@H]2ON[C@H]3CCCO[C@H]23)cc1

bond: length (Å)
- C1:C2: 1.393
- C2:C3: 1.386
- C3:C4: 1.393
- C4-O5: 1.373
- O5-C6: 1.401
- C6-O7: 1.430
- O7-N8: 1.455
- N8-C9: 1.455
- C9-C10: 1.509
- C10-C11: 1.537
- C11-C12: 1.528
- C12-O13: 1.429
- O13-C14: 1.400
- C4:C15: 1.391
- C15:C16: 1.394
- C16:C1: 1.388
- C14-C6: 1.515
- C14-C9: 1.512

angle: value (degrees)
- C2-C1-C16: 119.4
- C1-C2-C3: 120.4
- C2-C3-C4: 119.7
- C3-C4-O5: 115.6
- C3-C4-C15: 120.6
- O5-C4-C15: 123.9
- C4-O5-C6: 117.2
- O5-C6-O7: 112.0
- O5-C6-C14: 108.2
- O7-C6-C14: 104.7
- C6-O7-N8: 109.5
- O7-N8-C9: 100.5
- N8-C9-C10: 120.2
- N8-C9-C14: 102.7

## c1ccc(O[C@H]2ON[C@H]3CCCO[C@@H]23)cc1

bond: length (Å)
- C1:C2: 1.388
- C2:C3: 1.394
- C3:C4: 1.391
- C4-O5: 1.374
- O5-C6: 1.399
- C6-O7: 1.409
- O7-N8: 1.444
- N8-C9: 1.468
- C9-C10: 1.515
- C10-C11: 1.528
- C11-C12: 1.544
- C12-O13: 1.421
- O13-C14: 1.401
- C4:C15: 1.393
- C15:C16: 1.386
- C16:C1: 1.393
- C14-C6: 1.529
- C14-C9: 1.549

angle: value (degrees)
- C2-C1-C16: 119.4
- C1-C2-C3: 121.0
- C2-C3-C4: 118.9
- C3-C4-O5: 124.0
- C3-C4-C15: 120.6
- O5-C4-C15: 115.4
- C4-O5-C6: 117.2
- O5-C6-O7: 112.4
- O5-C6-C14: 108.6
- O7-C6-C14: 103.3
- C6-O7-N8: 105.5
- O7-N8-C9: 103.4
- N8-C9-C10: 113.0
- N8-C9-C14: 105.7

## C=CCCC(=N)C1CCC1

bond: length (Å)
- C1=C2: 1.333
- C2-C3: 1.500
- C3-C4: 1.527
- C4-C5: 1.508
- C5=N6: 1.276
- C5-C7: 1.500
- C7-C8: 1.543
- C8-C9: 1.545
- C9-C10: 1.543
- C10-C7: 1.552

angle: value (degrees)
- C1-C2-C3: 126.1
- C2-C3-C4: 115.7
- C3-C4-C5: 114.9
- C4-C5-N6: 118.7
- C4-C5-C7: 116.5
- N6-C5-C7: 124.8
- C5-C7-C8: 120.5
- C5-C7-C10: 118.6
- C8-C7-C10: 88.3
- C7-C8-C9: 88.1
- C8-C9-C10: 88.6
- C9-C10-C7: 87.8